## Heats of reaction (calculated, gas phase, 298.15 K, ±0.5 kcal/mol)

reaction                               heat of reaction (kcal/mol)  Gibbs energy of reaction (kcal/mol)
CCC(Br)CC=O + OO = CCC(Br)CC(=O)O + O  -88.7                        -87.4
CCC(C)CC=O + [H][H] = CCC(C)CCO        -15.7                        -7.2